Tautomers, calculated (gas phase, 298.15 K, machine-learned potential, ±3 kJ/mol)

tautomer A: tautomer B; ΔH (A to B) (kJ/mol); ΔG (A to B) (kJ/mol); B at equilibrium (%)
COc1ccc(CC(O)=CN(C)C)cc1: COc1ccc(CC(=O)CN(C)C)cc1; -26.0; -26.4; >99
COc1ccc(CC(O)=CN(C)C)cc1: COc1ccc(C=C(O)CN(C)C)cc1; -8.0; -5.9; 91